Geometry, computed (isolated molecules, Å, at the energy minimum)

32
C9H14N4O5
H -0.7444 1.6241 -0.5337
H -2.2396 -1.1250 2.4464
C 1.6896 -0.3698 1.9991
H 3.2580 -2.0026 2.1251
O -0.7203 -0.8333 0.4575
H 1.0062 0.9048 -2.7241
H 0.3929 2.6395 1.0639
C -0.7203 0.0839 1.5507
H 1.8007 -0.8346 -0.4756
O -1.1065 -0.6967 -1.7717
C 1.1277 1.8315 0.9852
C -0.8793 0.2306 -2.7897
N 1.0506 -1.1613 -1.0701
H 0.5506 1.1320 2.8753
O -2.5991 1.0392 -4.1597
N 0.9428 -2.5693 -0.8832
H 0.4493 -2.9366 -1.6855
H -1.3918 0.9187 1.3275
H -0.5958 -1.5139 2.9766
O -2.7382 1.4622 -2.0320
C 2.5251 -1.2357 2.0691
N -2.2025 0.9725 -3.0097
O 1.3032 1.4923 -0.3808
C 0.6714 0.6741 1.8876
C -1.2748 -0.7034 2.7170
H 2.0931 2.1955 1.3257
H 0.3698 -2.7544 -0.0642
C -0.1509 -0.4377 -0.7485
H -1.4036 -0.0566 3.5835
N 0.0978 1.1972 -2.3809
C 0.1022 1.0613 -0.9318
H -0.6639 -0.2285 -3.7489

Structure: C#C[C@H]1CO[C@H]2N[C@H]([N+](=O)[O-])O[C@]2(NN)O[C@H]1C

30
C12H13NO4
O 1.3715 1.1843 1.6020
O 2.3285 0.7450 -1.0473
O 3.1327 -1.9593 -0.9535
H 2.1941 1.0534 -0.1380
C -1.7151 1.8137 -0.8843
H -0.8082 -1.9188 -1.2498
H 1.1821 -2.3754 -0.6777
H -0.8682 -0.0845 3.4127
H 1.5655 -0.5854 -2.3270
C -2.3811 -0.5032 -1.0314
H 2.7597 -0.5981 1.2351
C -0.0338 0.0887 -1.1135
C -1.0491 -0.8710 -1.1409
H 0.3898 2.1842 -0.9912
C -0.3847 1.4326 -0.9967
N -5.2043 1.5377 -0.6523
C 1.4211 -0.3131 -1.2787
C -2.7180 0.8452 -0.8961
C 2.0008 -1.3476 1.0215
C 0.5745 0.3224 1.8987
H 2.2955 -2.2925 1.4675
H -3.1603 -1.2510 -1.0489
H -1.5335 0.3198 1.8336
H 3.6584 -1.1570 -1.0474
O 0.7655 -0.9814 1.6548
H -1.9786 2.8569 -0.7879
C -4.0934 1.2307 -0.7658
C 1.8634 -1.5480 -0.4839
C -0.7485 0.5648 2.5491
H -0.8261 1.6067 2.8373

Structure: CC(=O)OC[C@H](O)[C@H](O)c1ccc(C#N)cc1

30
C12H13NO4
H -0.8378 2.4650 1.1333
C 0.8734 1.1919 0.8976
H 3.5785 1.9300 -1.0192
C 2.3342 4.1860 -1.6956
C 0.3400 0.0981 1.7820
O 1.3845 -0.3518 2.6162
O -1.6187 -1.4774 -1.0183
H 0.5837 -1.3925 0.2584
H -1.4020 0.3018 -0.1462
O -2.1256 -3.3249 0.1553
C -0.1927 -1.0911 0.9723
C -2.2314 -3.3772 -2.2447
H -0.4870 0.4926 2.3862
C -1.9988 -2.7538 -0.9042
H 1.0927 -1.1984 2.9726
C 2.6090 2.0334 -0.5544
H -2.6109 -4.3835 -2.1134
H -1.2912 -3.4033 -2.7924
N 2.7296 5.0045 -2.4133
C 1.8393 3.1708 -0.8110
H -2.9312 -2.7751 -2.8187
H -1.0163 -2.7552 1.5322
C 0.1214 2.3374 0.6485
H -2.3262 -0.8635 0.8354
C 0.5930 3.3257 -0.2048
O -0.4147 -2.1097 1.9282
H 2.7213 0.1794 0.5174
C 2.1246 1.0523 0.2965
H 0.0102 4.2146 -0.3965
C -1.4508 -0.7261 0.2008

Structure: CC(=O)OC[C@H](O)[C@@H](O)c1ccc(C#N)cc1

40
C11H17ClF3N5O3
F -0.6947 -0.5521 -4.0232
H 0.9610 -4.0611 0.5572
H -1.7753 2.4066 -0.9561
H 2.7033 -2.0259 2.1496
N -1.0668 -1.4254 0.6426
F -0.3356 1.3791 -4.9043
H -2.0893 -1.2939 2.2209
C -0.7749 2.8936 1.5266
C 0.1531 -0.6607 0.3879
H -0.0110 -1.2222 -1.6993
N -3.3471 0.6629 1.7325
H 2.8344 -2.6793 0.0669
H 1.0845 0.1276 -1.3555
H 1.9114 -1.9870 -1.2526
H -0.9262 -2.3442 0.2312
O -1.2237 -1.6800 2.0436
H -0.6271 4.4011 0.0216
C -0.1383 0.6380 -3.8296
C 0.1226 -0.3190 -1.1089
H 1.0129 -2.5257 2.3883
H 0.0097 0.4411 2.2460
H 1.0981 -4.1050 -1.0601
C -1.0580 1.5574 0.7781
H 0.8583 3.5185 0.2763
F 1.1809 0.4341 -3.7158
Cl -2.5587 -0.1141 -1.7711
O -1.1279 3.0104 2.6715
N -1.0336 1.7896 -0.6500
C 0.1053 0.6411 1.1830
O -0.6356 1.3187 -2.7772
H 1.5087 -0.8754 2.7258
C 0.0005 3.9481 0.7891
C -0.9453 0.6820 -1.5310
C -2.3451 1.0356 1.2920
H 1.0389 1.1752 1.0033
N 1.4447 -1.3119 0.6653
C 1.6637 -1.7141 2.0544
N 0.8824 -3.4976 -0.2799
H 0.3090 4.7075 1.5002
C 1.8308 -2.3736 -0.2393

Structure: CC(=O)[C@]1(C#N)C[C@](NO)(N(C)CN)C[C@](Cl)(OC(F)(F)F)N1

15
C6H6O3
C -0.3801 -0.2144 -0.3200
H 0.9703 1.3226 -0.7659
C 0.5689 0.3609 -1.0653
H -0.4034 1.3327 1.1693
H -0.7766 -1.1828 -0.5989
H -1.9819 0.6894 0.7924
H 0.7818 -1.1934 -2.6361
C -0.8812 -0.5076 2.1092
C -0.9308 0.4130 0.9171
O -1.2168 0.1443 3.2427
O 2.8767 0.8918 -3.6165
O -0.6067 -1.6773 2.0904
C 1.1157 -0.2309 -2.2774
C 2.0536 0.3647 -2.9903
H -1.1895 -0.5128 3.9493

Structure: O=C=C/C=C/CC(=O)O

24
C7H10N6O
C 0.6436 1.6558 -1.2003
H 2.6977 -1.8713 2.3961
N -2.4277 -2.9316 -0.2286
C 1.1608 1.7790 -2.6114
H 1.4710 1.6120 -0.4856
N 0.7654 0.7094 2.1197
H -3.7354 -0.0444 0.0421
C 0.4063 -0.1053 1.1449
H 1.7567 2.6844 -2.7143
C -1.6752 -0.8573 0.0380
H 0.3349 1.8217 -3.3180
H 1.7836 0.9219 -2.8593
C 1.9575 -1.1527 2.0912
N -1.3454 -2.1589 -0.1000
H -0.4188 -2.5536 -0.0558
O -0.1314 0.4669 -1.1276
H -1.1815 1.1380 0.5250
N 1.1176 -1.2698 1.0850
N -3.4701 -2.1479 -0.1828
C -3.0456 -0.8660 -0.0208
H 2.2324 0.3998 3.5160
H 0.0173 2.5133 -0.9309
N 1.7612 0.0179 2.7163
C -0.6747 0.2388 0.1614

Structure: CCO[C@H](c1nc[nH]n1)c1cnn[nH]1